Enthalpies of isomers (calculated, gas phase, 298.15 K, machine-learned potential, ±0.3 kcal/mol)

C16H29ClN2O2:

isomer,relative enthalpy (kcal/mol)
CC(=O)N[C@H]1NCCCC[C@@H]2CCO[C@@](Cl)(C(C)C)C[C@H]21,0.7
CC(=O)N[C@H]1NCCCC[C@@H]2CCO[C@](Cl)(C(C)C)C[C@@H]21,0.1
CC(=O)N[C@H]1NCCCC[C@@H]2CCO[C@](Cl)(C(C)C)C[C@H]21,0.0

C7H8N8O2:

isomer,relative enthalpy (kcal/mol)
O/N=C/n1cc(NOCc2cncnn2)nn1,2.2
O/N=C\n1cc(NOCc2cncnn2)nn1,0.0